Computed conformers (gas phase, atoms numbered as in the SMILES, hydrogens last, ±0.1 kcal/mol)

C#C[C@@H]1NCc2nc(O[C@@H](C)CNCC)ncc2[C@H]1C(F)F:

| conformer | shape | ΔE (kcal/mol) |
| --- | --- | --- |
| 1 | N7-C8-O9-C10 -3°; C8-O9-C10-C11 84°; O9-C10-C12-N13 67°; C10-C12-N13-C14 -92°; C12-N13-C14-C15 -175° | 0.00 |
| 2 | N7-C8-O9-C10 177°; C8-O9-C10-C11 155°; O9-C10-C12-N13 176°; C10-C12-N13-C14 90°; C12-N13-C14-C15 177° | 2.43 |
| 3 | N7-C8-O9-C10 179°; C8-O9-C10-C11 86°; O9-C10-C12-N13 70°; C10-C12-N13-C14 -177°; C12-N13-C14-C15 -177° | 3.76 |
| 4 | N7-C8-O9-C10 2°; C8-O9-C10-C11 81°; O9-C10-C12-N13 176°; C10-C12-N13-C14 -80°; C12-N13-C14-C15 -172° | 3.76 |
| 5 | N7-C8-O9-C10 173°; C8-O9-C10-C11 162°; O9-C10-C12-N13 -68°; C10-C12-N13-C14 67°; C12-N13-C14-C15 172° | 4.16 |

C#C[C@@H]1NCc2nc(O[C@H](C)CNCC)ncc2[C@@H]1C(F)F:

| conformer | shape | ΔE (kcal/mol) |
| --- | --- | --- |
| 1 | N7-C8-O9-C10 -177°; C8-O9-C10-C11 -83°; O9-C10-C12-N13 -63°; C10-C12-N13-C14 -176°; C12-N13-C14-C15 -63° | 0.00 |
| 2 | N7-C8-O9-C10 -178°; C8-O9-C10-C11 -159°; O9-C10-C12-N13 179°; C10-C12-N13-C14 166°; C12-N13-C14-C15 -80° | 1.28 |
| 3 | N7-C8-O9-C10 -180°; C8-O9-C10-C11 -82°; O9-C10-C12-N13 62°; C10-C12-N13-C14 177°; C12-N13-C14-C15 63° | 1.31 |
| 4 | N7-C8-O9-C10 3°; C8-O9-C10-C11 -159°; O9-C10-C12-N13 70°; C10-C12-N13-C14 -66°; C12-N13-C14-C15 -173° | 1.42 |
| 5 | N7-C8-O9-C10 -3°; C8-O9-C10-C11 -80°; O9-C10-C12-N13 -177°; C10-C12-N13-C14 81°; C12-N13-C14-C15 173° | 1.53 |

C#C[C@@H]1NCc2nc(O[C@H](C)CNCC)ncc2[C@H]1C(F)F:

| conformer | shape | ΔE (kcal/mol) |
| --- | --- | --- |
| 1 | N7-C8-O9-C10 5°; C8-O9-C10-C11 -157°; O9-C10-C12-N13 60°; C10-C12-N13-C14 -173°; C12-N13-C14-C15 176° | 0.00 |
| 2 | N7-C8-O9-C10 4°; C8-O9-C10-C11 -156°; O9-C10-C12-N13 59°; C10-C12-N13-C14 -172°; C12-N13-C14-C15 -74° | 0.65 |
| 3 | N7-C8-O9-C10 2°; C8-O9-C10-C11 -161°; O9-C10-C12-N13 63°; C10-C12-N13-C14 -170°; C12-N13-C14-C15 78° | 2.66 |
| 4 | N7-C8-O9-C10 -177°; C8-O9-C10-C11 -158°; O9-C10-C12-N13 -169°; C10-C12-N13-C14 87°; C12-N13-C14-C15 178° | 3.36 |
| 5 | N7-C8-O9-C10 3°; C8-O9-C10-C11 -158°; O9-C10-C12-N13 -167°; C10-C12-N13-C14 87°; C12-N13-C14-C15 178° | 3.59 |

C#C[C@@H]1O[C@@](C#Cc2ccccc2Cl)(NN)[C@@]1(C)B(O)O:

| conformer | shape | ΔE (kcal/mol) |
| --- | --- | --- |
| 1 | O4-C5-N15-N16 -173°; C5-N15-N16-H29 69°; C5-C17-B19-O20 148°; C17-B19-O20-H34 178°; C17-B19-O21-H35 14° | 0.00 |
| 2 | O4-C5-N15-N16 -65°; C5-N15-N16-H29 -80°; C5-C17-B19-O20 -22°; C17-B19-O20-H34 8°; C17-B19-O21-H35 0° | 3.70 |
| 3 | O4-C5-N15-N16 -63°; C5-N15-N16-H29 -80°; C5-C17-B19-O20 75°; C17-B19-O20-H34 -178°; C17-B19-O21-H35 177° | 5.36 |

C#C[C@@H]1O[C@@](C#Cc2ccccc2Cl)(NN)[C@]1(C)B(O)O:

| conformer | shape | ΔE (kcal/mol) |
| --- | --- | --- |
| 1 | O4-C5-N15-N16 -170°; C5-N15-N16-H29 35°; C5-C17-B19-O20 95°; C17-B19-O20-H34 -177°; C17-B19-O21-H35 -7° | 0.00 |
| 2 | O4-C5-N15-N16 -176°; C5-N15-N16-H29 86°; C5-C17-B19-O20 -180°; C17-B19-O20-H34 177°; C17-B19-O21-H35 -3° | 3.10 |
| 3 | O4-C5-N15-N16 -72°; C5-N15-N16-H29 -156°; C5-C17-B19-O20 -114°; C17-B19-O20-H34 9°; C17-B19-O21-H35 -9° | 3.14 |
| 4 | O4-C5-N15-N16 -73°; C5-N15-N16-H29 79°; C5-C17-B19-O20 46°; C17-B19-O20-H34 177°; C17-B19-O21-H35 -176° | 7.65 |

C#C[C@@H]1O[C@](C#Cc2ccccc2Cl)(NN)[C@]1(C)B(O)O:

| conformer | shape | ΔE (kcal/mol) |
| --- | --- | --- |
| 1 | O4-C5-N15-N16 66°; C5-N15-N16-H29 -38°; C5-C17-B19-O20 155°; C17-B19-O20-H34 176°; C17-B19-O21-H35 -175°; hydrogen bond N15-H···O21 2.04 Å | 0.00 |
| 2 | O4-C5-N15-N16 70°; C5-N15-N16-H29 41°; C5-C17-B19-O20 -148°; C17-B19-O20-H34 -177°; C17-B19-O21-H35 176°; hydrogen bond N15-H···O21 2.26 Å | 1.26 |
| 3 | O4-C5-N15-N16 69°; C5-N15-N16-H29 -76°; C5-C17-B19-O20 39°; C17-B19-O20-H34 175°; C17-B19-O21-H35 -177°; hydrogen bond N15-H···O20 2.27 Å | 1.43 |
| 4 | O4-C5-N15-N16 -160°; C5-N15-N16-H29 -178°; C5-C17-B19-O20 137°; C17-B19-O20-H34 -179°; C17-B19-O21-H35 -177°; hydrogen bond N15-H···O21 2.13 Å | 4.82 |